Interaction energies (computed, isolated molecules, molecules kept rigid in the shapes that they have in contact, zero with the same shapes far apart, ±0.004 eV)

chloromethane, CCl and toluene, Cc1ccccc1, Cl···C:

distance (Å)	energy (eV)
3.33	-0.083
3.53	-0.153
3.73	-0.169
3.93	-0.160
4.13	-0.141
4.43	-0.110
4.73	-0.082
5.23	-0.051
5.73	-0.032
6.73	-0.014
7.73	-0.007
9.73	-0.003

CN(C)N1CC1 and phenol, Oc1ccccc1, N···H:

distance (Å)	energy (eV)
1.42	-0.194
1.62	-0.448
1.82	-0.502
2.02	-0.473
2.22	-0.414
2.52	-0.318
2.82	-0.237
3.32	-0.144
3.82	-0.089
4.82	-0.038
5.82	-0.018
7.82	-0.006

CSN1CC1 and methanethiol, CS, N···S:

distance (Å)	energy (eV)
3.06	-0.092
3.26	-0.185
3.46	-0.206
3.66	-0.194
3.86	-0.169
4.16	-0.128
4.46	-0.095
4.96	-0.057
5.46	-0.035
6.46	-0.015
7.46	-0.008
9.46	-0.003